**Bond dissociation enthalpy by substituent (computed, isolated molecules, 298.15 K, ±0.019 eV)**

| substituent | molecule | product | bond dissociation enthalpy (eV) |
| --- | --- | --- | --- |
| H | O=CCC(=O)CO | O=C[CH]C(=O)CO + [H] | 3.903 |
| isopropyl | CC(C)C(=O)CC(=O)CO | CC(C)C(=O)[CH]C(=O)CO + [H] | 4.016 |
| fluoromethyl | O=C(CO)CC(=O)CF | O=C([CH]C(=O)CF)CO + [H] | 3.988 |
| tert-butyl | CC(C)(C)C(=O)CC(=O)CO | CC(C)(C)C(=O)[CH]C(=O)CO + [H] | 3.973 |
| acetoxy | CC(=O)OC(=O)CC(=O)CO | CC(=O)OC(=O)[CH]C(=O)CO + [H] | 4.047 |
| oxiranyl | O=C(CO)CC(=O)C1CO1 | O=C([CH]C(=O)C1CO1)CO + [H] | 3.992 |
| methoxycarbonyl | COC(=O)C(=O)CC(=O)CO | COC(=O)C(=O)[CH]C(=O)CO + [H] | 3.978 |
| hydroxy | O=C(O)CC(=O)CO | O=C(O)[CH]C(=O)CO + [H] | 3.992 |